Computed reaction enthalpies from bond strengths (gas phase, 298.15 K, bond dissociation enthalpies in kJ/mol, machine-learned potential, ±2 kJ/mol):

O=C(O)c1c[nH]c(F)n1 + C (methane) → COC(=O)c1c[nH]c(F)n1 + [H][H] (hydrogen): ΔH 99.0 kJ/mol
  broken: O-H in O=C(O)c1c[nH]c(F)n1 465.6, C-H in C (methane) 438.0
  formed: O-C in COC(=O)c1c[nH]c(F)n1 369.2, H-H in [H][H] (hydrogen) 435.4

O=C(O)c1c[nH]c(O)n1 + C (methane) → COc1nc(C(=O)O)c[nH]1 + [H][H] (hydrogen): ΔH 93.6 kJ/mol
  broken: O-H in O=C(O)c1c[nH]c(O)n1 335.1, C-H in C (methane) 438.0
  formed: O-C in COc1nc(C(=O)O)c[nH]1 244.1, H-H in [H][H] (hydrogen) 435.4